Bonds broken and formed (computed, isolated molecules, 298.15 K, bond dissociation enthalpies in kJ/mol, ±1.9 kJ/mol):

NN1CCCCC1 + F (hydrogen fluoride) → NF + C1CCNCC1 (piperidine); broken N-N in NN1CCCCC1 268.7, F-H in F (hydrogen fluoride) 570.3; formed N-F in NF 291.8, N-H in C1CCNCC1 (piperidine) 397.7; ΔH 839.0 - 689.5 = 149.5 kJ/mol